Computed positions (Å) and forces (eV/Å, ±0.009), a distorted molecule. Atoms in the order of the SMILES, hydrogens last

**C=C[C@H](OC/C=C\CC#N)OC(C)=O**

Energy above the relaxed shape: 4.859 eV

{"atoms": ["C", "C", "C", "O", "C", "C", "C", "C", "C", "N", "O", "C", "C", "O", "H", "H", "H", "H", "H", "H", "H", "H", "H", "H", "H", "H", "H"],
 "positions": [[2.696, -1.99, 1.853], [2.239, -1.864, 0.512], [0.915, -1.052, 0.264], [0.275, -0.806, 1.464], [-0.637, 0.333, 1.511], [0.126, 1.653, 1.352], [-0.023, 2.628, 0.456], [-1.117, 2.57, -0.676], [-2.093, 3.839, -0.223], [-2.692, 4.741, -0.159], [0.108, -1.865, -0.695], [-0.545, -1.234, -1.654], [-1.305, -2.264, -2.393], [-0.527, -0.157, -1.729], [3.6, -2.581, 1.805], [2.306, -1.687, 2.642], [2.731, -2.334, -0.47], [1.121, -0.246, -0.287], [-1.031, 0.221, 2.392], [-1.344, 0.241, 0.578], [0.904, 1.563, 2.099], [0.558, 3.438, 0.691], [-0.614, 2.742, -1.543], [-1.674, 1.731, -0.579], [-2.069, -2.713, -1.75], [-0.798, -3.146, -2.46], [-1.738, -2.033, -3.4]],
 "forces": [[3.391, -3.386, -11.894], [-0.691, 0.164, 1.882], [0.349, -4.162, 0.957], [0.042, 0.165, -0.462], [2.048, 0.511, -8.17], [-0.365, -2.299, 0.751], [-2.127, -2.844, -0.19], [0.123, 5.249, 5.856], [7.842, -11.272, -3.084], [-5.973, 8.841, 1.136], [1.626, -1.847, 2.849], [-0.588, -13.525, 1.377], [-2.571, 0.42, -1.253], [-0.401, 15.879, -2.441], [0.193, 0.039, 0.934], [-3.621, 2.846, 6.619], [-0.968, 1.124, 2.668], [0.807, 3.655, -1.616], [-2.731, -0.288, 4.701], [0.713, -0.109, 2.255], [0.399, 1.17, 0.03], [1.213, 2.258, -0.536], [0.517, 0.589, -2.739], [-1.465, -2.364, -0.241], [-0.538, 0.978, 0.124], [2.313, -2.076, -0.687], [0.461, 0.286, 1.176]]}